Deprotonation enthalpies of CC(=O)OC1CCN(O)C(=O)C1 (calculated, isolated molecules, 298.15 K, ±0.02 eV)

{"ion_formed": "CC(=O)OC1[CH-]C(=O)N(O)CC1", "atom": "C", "deprotonation_enthalpy_ev": 15.379}
{"ion_formed": "CC(=O)OC1CCN([O-])C(=O)C1", "atom": "O", "deprotonation_enthalpy_ev": 15.542}
{"ion_formed": "[CH2-]C(=O)OC1CCN(O)C(=O)C1", "atom": "C", "deprotonation_enthalpy_ev": 15.668}